Conformers of C/C=C/C(=O)OCc1ccco1 (computed, gas phase, atoms numbered as in the SMILES, hydrogens last, ±0.4 kJ/mol)

conformer	shape	relative energy (kJ/mol)
1	C2-C3-C4-O5 0°; C3-C4-O6-C7 179°; C4-O6-C7-C8 -82°; O6-C7-C8-C9 92°	0.00
2	C2-C3-C4-O5 176°; C3-C4-O6-C7 177°; C4-O6-C7-C8 -81°; O6-C7-C8-C9 92°	2.05
3	C2-C3-C4-O5 -1°; C3-C4-O6-C7 -178°; C4-O6-C7-C8 176°; O6-C7-C8-C9 107°	2.61
4	C2-C3-C4-O5 -179°; C3-C4-O6-C7 -179°; C4-O6-C7-C8 -180°; O6-C7-C8-C9 105°	4.36